Reaction thermochemistry (calculated, isolated molecules, 298.15 K, ±0.03 eV)

{"reaction": "N#Cc1ccc(CSCc2ccncc2)cc1 + ClCl -> N#Cc1ccc(CSC(Cl)c2ccncc2)cc1 + Cl", "type": "chlorination of a saturated carbon", "heat_of_reaction_ev": -1.179, "delta_g_ev": -1.151, "log10_k": 19.5}
{"reaction": "N#Cc1ccc(CSCc2ccncc2)cc1 + C -> C#N + Cc1ccc(CSCc2ccncc2)cc1", "type": "exchange of groups with methane", "heat_of_reaction_ev": 0.379, "delta_g_ev": 0.327, "log10_k": -5.5}
{"reaction": "NC(=O)CSCC(F)(F)F + OO -> NC(=O)CS(=O)CC(F)(F)F + O", "type": "oxidation of the sulfur atom with hydrogen peroxide", "heat_of_reaction_ev": -2.194, "delta_g_ev": -2.115, "log10_k": 35.7}
{"reaction": "NC(=O)CSCC(F)(F)F + ClCl -> NC(=O)C(Cl)SCC(F)(F)F + Cl", "type": "chlorination of a saturated carbon", "heat_of_reaction_ev": -1.127, "delta_g_ev": -1.095, "log10_k": 18.5}